Computed bonds broken and formed (isolated molecules, 298.15 K, bond dissociation enthalpies in kJ/mol, from a machine-learned potential, ±2 kJ/mol)

[C-]#[N+]Cc1ccc(C#N)cc1 + hydrogen ([H][H]) -> [C-]#[N+]Cc1ccccc1 + hydrogen cyanide (C#N)
Broken: C-C in [C-]#[N+]Cc1ccc(C#N)cc1 556, H-H in hydrogen ([H][H]) 435
Formed: C-H in [C-]#[N+]Cc1ccccc1 473, C-H in hydrogen cyanide (C#N) 528
ΔH = 991 - 1001 = -10 kJ/mol